Calculated electron affinities of radicals (gas phase, 298.15 K, machine-learned potential, ±1.8 kJ/mol)

{"radical": "[CH2]S(=O)(=O)C(=C)C", "anion": "C=C(C)S([CH2-])(=O)=O", "electron_affinity_kj_per_mol": 223}